Conformers of Nc1ccc(CO/C=C\F)cc1, computed (isolated molecules, atoms numbered as in the SMILES, hydrogens last, from a machine-learned potential, ±0.4 kJ/mol):

conformer	shape	relative energy (kJ/mol)
1	H13-N1-C2-C3 157°; C4-C5-C6-O7 -55°; C5-C6-O7-C8 -64°; C6-O7-C8-C9 -176°	0.00
2	H13-N1-C2-C3 -27°; C4-C5-C6-O7 -131°; C5-C6-O7-C8 63°; C6-O7-C8-C9 169°	0.08
3	H13-N1-C2-C3 -157°; C4-C5-C6-O7 -132°; C5-C6-O7-C8 66°; C6-O7-C8-C9 -175°	0.18
4	H13-N1-C2-C3 156°; C4-C5-C6-O7 90°; C5-C6-O7-C8 -179°; C6-O7-C8-C9 -1°	1.91